# Calculated proton affinities (isolated molecules, 298.15 K, from a machine-learned potential, ±0.5 kcal/mol)

## NC(C=O)C(=O)OCCO

ion formed: atom; proton affinity (kcal/mol)
[NH3+]C(C=O)C(=O)OCCO: N; 218.3
NC(C=O)C(=[OH+])OCCO: O; 207.3

## OCCC=COCC1CC1

OCCC=C[OH+]CC1CC1: O; 211.4